**Proton affinity by substituent (computed, gas phase, 298.15 K, from a machine-learned potential, ±0.019 eV)**

substituent	molecule	product	proton affinity (eV)
cyano	N#CCC(N)CO	N#CCC([NH3+])CO	9.284
H	CC(N)CO	CC([NH3+])CO	9.657
ethynyl	C#CCC(N)CO	C#CCC([NH3+])CO	9.679
4-fluorophenyl	NC(CO)Cc1ccc(F)cc1	[NH3+]C(CO)Cc1ccc(F)cc1	9.757
methylthio	CSCC(N)CO	CSCC([NH3+])CO	9.802
vinyl	C=CCC(N)CO	C=CCC([NH3+])CO	9.809
phenyl	NC(CO)Cc1ccccc1	[NH3+]C(CO)Cc1ccccc1	9.849
acetyl	CC(=O)CC(N)CO	CC(=O)CC([NH3+])CO	9.932